Computed oxime formation with NO by substituent (isolated molecules, 298.15 K, from a machine-learned potential, ±2 kJ/mol):

| substituent | molecule | product | reaction enthalpy (kJ/mol) |
| --- | --- | --- | --- |
| carbamoyl | NC(=O)CC(=O)CF | NC(=O)CC(CF)=NO + O | -52 |
| methylsulfonyl | CS(=O)(=O)CC(=O)CF | CS(=O)(=O)CC(CF)=NO + O | -57 |
| methoxycarbonyl | COC(=O)CC(=O)CF | COC(=O)CC(CF)=NO + O | -51 |
| methylthio | CSCC(=O)CF | CSCC(CF)=NO + O | -48 |
| trifluoromethyl | O=C(CF)CC(F)(F)F | ON=C(CF)CC(F)(F)F + O | -55 |
| fluoromethyl | O=C(CF)CCF | ON=C(CF)CCF + O | -51 |
| bromo | O=C(CF)CBr | ON=C(CF)CBr + O | -55 |
| ethyl | CCCC(=O)CF | CCCC(CF)=NO + O | -45 |
| mercapto | O=C(CF)CS | ON=C(CF)CS + O | -52 |
| cyclopropyl | O=C(CF)CC1CC1 | ON=C(CF)CC1CC1 + O | -48 |
| methoxy | COCC(=O)CF | COCC(CF)=NO + O | -49 |
| acetamido | CC(=O)NCC(=O)CF | CC(=O)NCC(CF)=NO + O | -45 |
| ethynyl | C#CCC(=O)CF | C#CCC(CF)=NO + O | -51 |
| nitro | O=C(CF)C[N+](=O)[O-] | O=[N+]([O-])CC(CF)=NO + O | -59 |
| tert-butyl | CC(C)(C)CC(=O)CF | CC(C)(C)CC(CF)=NO + O | -46 |
| isopropyl | CC(C)CC(=O)CF | CC(C)CC(CF)=NO + O | -46 |
| cyano | N#CCC(=O)CF | N#CCC(CF)=NO + O | -52 |
| carboxy | O=C(O)CC(=O)CF | O=C(O)CC(CF)=NO + O | -52 |
| benzyl | O=C(CF)CCc1ccccc1 | ON=C(CF)CCc1ccccc1 + O | -51 |
| dimethylamino | CN(C)CC(=O)CF | CN(C)CC(CF)=NO + O | -53 |
| aminomethyl | NCCC(=O)CF | NCCC(CF)=NO + O | -45 |
| vinyl | C=CCC(=O)CF | C=CCC(CF)=NO + O | -49 |
| chloro | O=C(CF)CCl | ON=C(CF)CCl + O | -54 |
| methyl | CCC(=O)CF | CCC(CF)=NO + O | -43 |
| hydroxymethyl | O=C(CF)CCO | OCCC(CF)=NO + O | -45 |
| acetoxy | CC(=O)OCC(=O)CF | CC(=O)OCC(CF)=NO + O | -43 |
| H | CC(=O)CF | CC(CF)=NO + O | -47 |
| phenyl | O=C(CF)Cc1ccccc1 | ON=C(CF)Cc1ccccc1 + O | -50 |
| fluoro | O=C(CF)CF | ON=C(CF)CF + O | -53 |
| hydroxy | O=C(CO)CF | OCC(CF)=NO + O | -40 |
| amino | NCC(=O)CF | NCC(CF)=NO + O | -43 |